Conformers, computed (isolated molecules, atoms numbered as in the SMILES, hydrogens last, ±0.4 kJ/mol)

C=C[C@H]1CO[C@H](C(=O)NC2CCC2)S[C@]1(NO)C(F)F:

conformer	shape	ΔE (kJ/mol)
1	C1-C2-C3-C4 -18°; O5-C6-C7-O8 -179°; C6-C7-N9-C10 -179°; C7-N9-C10-C11 -55°; S14-C15-N16-O17 -69°; C2 on C3 equatorial; C7 on C6 equatorial; N16 on C15 axial; C18 on C15 equatorial; hydrogen bond N9-H···O5 2.06 Å	0.00
2	C1-C2-C3-C4 -3°; O5-C6-C7-O8 177°; C6-C7-N9-C10 -179°; C7-N9-C10-C11 -127°; S14-C15-N16-O17 69°; C2 on C3 equatorial; C7 on C6 equatorial; N16 on C15 axial; C18 on C15 equatorial	11.04
3	C1-C2-C3-C4 131°; O5-C6-C7-O8 174°; C6-C7-N9-C10 -178°; C7-N9-C10-C11 -174°; S14-C15-N16-O17 -71°; C2 on C3 equatorial; C7 on C6 equatorial; N16 on C15 axial; C18 on C15 equatorial	16.99
4	C1-C2-C3-C4 -3°; O5-C6-C7-O8 -178°; C6-C7-N9-C10 -178°; C7-N9-C10-C11 -117°; S14-C15-N16-O17 67°; C2 on C3 equatorial; C7 on C6 equatorial; N16 on C15 axial; C18 on C15 equatorial	18.15
5	C1-C2-C3-C4 115°; O5-C6-C7-O8 7°; C6-C7-N9-C10 177°; C7-N9-C10-C11 -110°; S14-C15-N16-O17 63°; C2 on C3 equatorial; C7 on C6 equatorial; N16 on C15 axial; C18 on C15 equatorial	20.51

C=C[C@H]1CO[C@@H](C(=O)NC2CCC2)S[C@]1(NO)C(F)F:

conformer	shape	ΔE (kJ/mol)
1	C1-C2-C3-C4 -21°; O5-C6-C7-O8 176°; C6-C7-N9-C10 178°; C7-N9-C10-C11 126°; S14-C15-N16-O17 168°; C2 on C3 axial; C7 on C6 equatorial; N16 on C15 equatorial; C18 on C15 axial	0.00
2	C1-C2-C3-C4 116°; O5-C6-C7-O8 176°; C6-C7-N9-C10 177°; C7-N9-C10-C11 -115°; S14-C15-N16-O17 160°	7.45
3	C1-C2-C3-C4 -22°; O5-C6-C7-O8 -179°; C6-C7-N9-C10 178°; C7-N9-C10-C11 123°; S14-C15-N16-O17 174°; C2 on C3 axial; C7 on C6 equatorial; N16 on C15 equatorial; C18 on C15 axial	12.67
4	C1-C2-C3-C4 -11°; O5-C6-C7-O8 -165°; C6-C7-N9-C10 -180°; C7-N9-C10-C11 131°; S14-C15-N16-O17 -154°	16.26
5	C1-C2-C3-C4 -26°; O5-C6-C7-O8 -170°; C6-C7-N9-C10 180°; C7-N9-C10-C11 -130°; S14-C15-N16-O17 70°	22.45

C=C[C@H]1CO[C@@H](C(=O)NC2CCC2)S[C@@]1(NO)C(F)F:

conformer	shape	ΔE (kJ/mol)
1	C1-C2-C3-C4 119°; O5-C6-C7-O8 -174°; C6-C7-N9-C10 177°; C7-N9-C10-C11 141°; S14-C15-N16-O17 61°	0.00
2	C1-C2-C3-C4 0°; O5-C6-C7-O8 -20°; C6-C7-N9-C10 178°; C7-N9-C10-C11 -150°; S14-C15-N16-O17 51°; C2 on C3 equatorial; C7 on C6 axial; N16 on C15 equatorial; C18 on C15 axial	8.84
3	C1-C2-C3-C4 0°; O5-C6-C7-O8 179°; C6-C7-N9-C10 178°; C7-N9-C10-C11 -115°; S14-C15-N16-O17 -80°	10.48
4	C1-C2-C3-C4 5°; O5-C6-C7-O8 -175°; C6-C7-N9-C10 177°; C7-N9-C10-C11 152°; S14-C15-N16-O17 -58°	15.36
5	C1-C2-C3-C4 -24°; O5-C6-C7-O8 -22°; C6-C7-N9-C10 177°; C7-N9-C10-C11 72°; S14-C15-N16-O17 162°; C2 on C3 equatorial; C7 on C6 axial; N16 on C15 equatorial; C18 on C15 axial	17.26